Enthalpies of homolysis, calculated (gas phase, 298.15 K, ±0.5 kcal/mol)

C=CCN=CC:

bond	radicals formed	enthalpy of homolysis (kcal/mol)
C-H	[CH]=CCN=CC + [H]	111.6
C-H	C=[C]CN=CC + [H]	108.7
C-H	C=CCN=[C]C + [H]	96.9
C-H	[CH2]C=NCC=C + [H]	91.1
C-C	[CH]=NCC=C + [CH3]	91.0
C-C	[CH]=C + [CH2]N=CC	88.5
C-H	C=C[CH]N=CC + [H]	76.1
C-N	[CH2]C=C + CC=[N]	59.9

CC(=O)c1cc(C(C)=O)on1:

bond	radicals formed	enthalpy of homolysis (kcal/mol)
C-H	CC(=O)c1[c]c(C(C)=O)on1 + [H]	124.0
C-C	CC(=O)c1c[c]on1 + C[C]=O	103.2
C-C	C[C]=O + CC(=O)c1c[c]no1	101.7
C-H	[CH2]C(=O)c1cc(C(C)=O)on1 + [H]	95.8
C-H	[CH2]C(=O)c1cc(C(C)=O)no1 + [H]	95.8
C-C	[CH3] + CC(=O)c1cc([C]=O)no1	89.3
C-C	CC(=O)c1cc([C]=O)on1 + [CH3]	88.8